Computed positions (Å), relaxed positions (Å), forces (kcal/mol/Å, ±0.2) and work on the way back, half of force times distance (kcal/mol), distorted molecules. Atoms in the order of the SMILES, hydrogens last

CC(=O)N/C=C\[C@H]1C[C@@H]1Br

C1: at (2.703, -1.881, -0.193); relaxed (2.709, -1.771, -0.235); force (16.3, 110.5, -90.3); work (8.0)
C2: at (2.373, -0.284, -0.547); relaxed (2.354, -0.339, -0.544); force (-33.0, -63.9, 28.5); work (2.1)
O3: at (3.126, 0.454, -1.092); relaxed (3.111, 0.423, -1.107); force (16.3, 15.1, -8.8); work (-0.3)
N4: at (1.060, 0.122, -0.133); relaxed (1.107, 0.050, -0.113); force (91.0, -207.7, 20.4); work (9.8)
C5: at (0.665, 1.283, -0.256); relaxed (0.630, 1.345, -0.274); force (-61.5, 238.4, -44.5); work (8.9)
C6: at (-0.549, 1.756, 0.110); relaxed (-0.593, 1.725, 0.112); force (-4.5, -32.7, 20.3); work (0.6)
C7: at (-1.471, 0.791, 0.805); relaxed (-1.546, 0.782, 0.750); force (-52.3, 0.9, -78.6); work (4.1)
C8: at (-2.970, 0.700, 0.207); relaxed (-2.976, 0.673, 0.282); force (22.7, -69.5, 138.3); work (6.1)
C9: at (-2.044, -0.401, -0.021); relaxed (-2.004, -0.411, -0.038); force (56.8, -4.1, -44.5); work (1.5)
Br10: at (-2.068, -2.159, 0.848); relaxed (-2.130, -2.111, 0.825); force (-7.3, 16.7, -7.2); work (0.7)
H11: at (1.789, -2.339, -0.192); relaxed (1.832, -2.395, -0.075); force (-43.8, -38.6, 15.3); work (1.0)
H12: at (3.314, -1.782, 0.624); relaxed (3.321, -1.790, 0.665); force (23.3, -12.2, 52.8); work (1.2)
H13: at (3.308, -2.137, -1.075); relaxed (3.301, -2.166, -1.055); force (-6.1, -7.8, 10.4); work (0.2)
H14: at (0.460, -0.590, 0.307); relaxed (0.519, -0.632, 0.337); force (12.9, 13.5, -8.1); work (0.0)
H15: at (1.329, 2.045, -0.773); relaxed (1.338, 2.012, -0.740); force (-11.9, -32.5, 15.8); work (0.7)
H16: at (-0.870, 2.772, -0.045); relaxed (-0.887, 2.755, -0.033); force (5.0, 1.3, -1.1); work (-0.1)
H17: at (-1.415, 0.572, 1.830); relaxed (-1.411, 0.597, 1.811); force (1.7, 0.0, 28.4); work (-0.3)
H18: at (-3.705, 0.443, 1.015); relaxed (-3.726, 0.468, 1.030); force (12.0, 15.6, -22.7); work (-0.1)
H19: at (-3.274, 1.272, -0.542); relaxed (-3.292, 1.298, -0.540); force (-24.4, 54.4, -70.3); work (0.9)
H20: at (-1.649, -0.521, -1.100); relaxed (-1.656, -0.516, -1.053); force (-13.4, 2.6, 45.9); work (1.1)

Sum of the work: 46.3 kcal/mol. Energy above the relaxed shape: 45.8 kcal/mol

C#CC[C@@H]1CC[C@H](S(C)(=O)=O)CC1

C1: at (1.714, -0.750, 4.326); relaxed (1.714, -0.750, 4.326); force (-0.2, -0.1, -0.5); work (0.0)
C2: at (1.964, -0.504, 3.172); relaxed (1.964, -0.504, 3.172); force (-0.1, -0.2, 0.6); work (0.0)
C3: at (2.232, -0.180, 1.773); relaxed (2.232, -0.180, 1.773); force (0.0, -0.3, 0.3); work (0.0)
C4: at (1.036, 0.471, 1.074); relaxed (1.036, 0.471, 1.074); force (0.9, 0.5, 0.4); work (0.0)
C5: at (-0.159, -0.476, 1.028); relaxed (-0.159, -0.476, 1.028); force (-0.2, 2.1, 1.1); work (0.0)
C6: at (-1.352, 0.163, 0.323); relaxed (-1.352, 0.163, 0.323); force (-4.8, 24.3, 28.8); work (0.0)
C7: at (-1.021, 0.719, -1.064); relaxed (-1.021, 0.719, -1.064); force (-9.2, 3.3, 57.0); work (0.0)
S8: at (-0.947, -0.741, -1.966); relaxed (-0.875, -0.535, -2.337); force (-173.2, 375.6, -311.0); work (90.1)
C9: at (-2.497, -1.237, -2.441); relaxed (-2.497, -1.237, -2.441); force (-35.3, -34.4, 35.8); work (0.0)
O10: at (-0.626, 0.149, -3.575); relaxed (-0.626, 0.149, -3.575); force (-30.8, -58.5, 116.4); work (0.0)
O11: at (0.021, -1.578, -1.915); relaxed (0.021, -1.578, -1.915); force (265.3, -274.6, 72.3); work (0.0)
C12: at (0.245, 1.580, -1.046); relaxed (0.245, 1.580, -1.046); force (6.1, -6.5, -8.6); work (0.0)
C13: at (1.416, 0.906, -0.337); relaxed (1.416, 0.906, -0.337); force (-1.7, 1.2, 1.1); work (0.0)
H14: at (1.503, -0.973, 5.342); relaxed (1.503, -0.973, 5.342); force (0.2, 0.0, 0.1); work (0.0)
H15: at (2.507, -1.092, 1.237); relaxed (2.507, -1.092, 1.237); force (0.2, -0.1, -0.1); work (0.0)
H16: at (3.093, 0.489, 1.722); relaxed (3.093, 0.489, 1.722); force (-0.1, 0.1, -0.2); work (0.0)
H17: at (0.754, 1.361, 1.648); relaxed (0.754, 1.361, 1.648); force (-0.4, -0.9, -0.2); work (0.0)
H18: at (0.136, -1.388, 0.504); relaxed (0.136, -1.388, 0.504); force (1.8, -1.6, 2.0); work (0.0)
H19: at (-0.449, -0.756, 2.040); relaxed (-0.449, -0.756, 2.040); force (0.1, -1.1, -0.4); work (0.0)
H20: at (-1.703, 1.009, 0.919); relaxed (-1.703, 1.009, 0.919); force (-1.3, -2.2, 5.3); work (0.0)
H21: at (-2.186, -0.539, 0.272); relaxed (-2.186, -0.539, 0.272); force (-2.3, -0.3, 0.7); work (0.0)
H22: at (-1.855, 1.322, -1.432); relaxed (-1.855, 1.322, -1.432); force (2.2, -11.9, -7.1); work (0.0)
H23: at (-2.446, -1.931, -3.276); relaxed (-2.446, -1.931, -3.276); force (11.2, 3.7, 1.6); work (0.0)
H24: at (-2.730, -1.771, -1.525); relaxed (-2.730, -1.771, -1.525); force (-34.0, -16.6, -0.1); work (0.0)
H25: at (-3.220, -0.453, -2.647); relaxed (-3.220, -0.453, -2.647); force (10.9, 4.9, 4.3); work (0.0)
H26: at (-0.011, 2.500, -0.512); relaxed (-0.011, 2.500, -0.512); force (-3.7, -2.1, 1.8); work (0.0)
H27: at (0.511, 1.862, -2.064); relaxed (0.511, 1.862, -2.064); force (-2.8, -4.2, -0.2); work (0.0)
H28: at (2.256, 1.602, -0.299); relaxed (2.256, 1.602, -0.299); force (-0.1, -0.5, -0.3); work (0.0)
H29: at (1.742, 0.033, -0.907); relaxed (1.742, 0.033, -0.907); force (1.1, 0.4, -0.9); work (0.0)

Sum of the work: 90.1 kcal/mol. Energy above the relaxed shape: 120.7 kcal/mol

OB(O)[C@H]1[C@H]2CCC[C@H]21

O1: at (2.366, 0.348, -1.001); relaxed (2.437, 0.296, -0.930); force (-44.5, 0.3, 99.9); work (2.0)
B2: at (1.144, 1.114, -0.612); relaxed (1.277, 1.004, -0.749); force (119.9, -11.2, -228.6); work (24.2)
O3: at (0.901, 1.823, -1.853); relaxed (0.808, 1.719, -1.810); force (-180.1, 59.8, 237.8); work (10.4)
C4: at (0.373, 1.080, 0.555); relaxed (0.533, 1.058, 0.624); force (65.8, 49.5, 123.1); work (9.0)
C5: at (-0.978, 0.860, 0.750); relaxed (-0.935, 0.774, 0.827); force (-26.3, 0.6, 111.8); work (3.7)
C6: at (-1.689, 0.208, -0.244); relaxed (-1.667, 0.038, -0.276); force (-27.2, -157.8, 13.2); work (12.9)
C7: at (-0.777, -1.075, -0.559); relaxed (-0.764, -1.156, -0.619); force (-136.3, -61.9, 24.1); work (0.9)
C8: at (0.000, -1.419, 0.608); relaxed (-0.011, -1.483, 0.681); force (3.2, -71.9, 116.4); work (6.5)
C9: at (0.052, -0.142, 1.405); relaxed (0.092, -0.160, 1.413); force (8.6, 11.9, 15.5); work (0.1)
H10: at (2.541, -0.140, -0.142); relaxed (2.691, -0.177, -0.136); force (6.6, 9.3, -40.5); work (0.2)
H11: at (1.412, 1.609, -2.471); relaxed (1.384, 1.631, -2.573); force (155.4, -65.6, -172.8); work (5.9)
H12: at (0.881, 1.824, 1.246); relaxed (0.893, 1.861, 1.261); force (-18.8, -8.6, -16.6); work (-0.4)
H13: at (-1.512, 1.381, 1.510); relaxed (-1.494, 1.442, 1.465); force (-6.1, 19.1, 4.0); work (0.4)
H14: at (-2.619, -0.284, 0.105); relaxed (-2.627, -0.312, 0.112); force (4.4, 21.2, -1.1); work (-0.3)
H15: at (-1.826, 0.707, -1.084); relaxed (-1.864, 0.664, -1.145); force (-20.0, 54.3, -88.1); work (1.9)
H16: at (-0.161, -0.894, -1.257); relaxed (-0.062, -0.887, -1.408); force (101.9, 41.9, -127.0); work (14.8)
H17: at (-1.354, -2.006, -1.002); relaxed (-1.329, -2.008, -0.991); force (16.0, 44.1, 24.0); work (0.3)
H18: at (-0.583, -2.157, 1.317); relaxed (-0.594, -2.176, 1.291); force (14.5, 27.0, -29.0); work (0.0)
H19: at (0.972, -2.041, 0.543); relaxed (0.953, -1.958, 0.485); force (-27.3, 34.2, -14.9); work (2.1)
H20: at (0.275, -0.136, 2.539); relaxed (0.278, -0.170, 2.477); force (-9.8, 3.8, -50.9); work (1.5)

Sum of the work: 96.2 kcal/mol. Energy above the relaxed shape: 92.5 kcal/mol

O=CC[C@H](CCO)[C@@H]1CO1

O1: at (-0.001, 2.876, -1.166); relaxed (-0.074, 2.866, -1.160); force (-23.9, 204.7, 195.2); work (0.4)
C2: at (0.116, 2.062, -1.877); relaxed (0.049, 1.999, -1.989); force (8.1, -230.7, -248.0); work (20.9)
C3: at (0.091, 0.409, -1.527); relaxed (-0.036, 0.524, -1.703); force (-58.7, 81.8, -275.5); work (32.7)
C4: at (-0.228, 0.158, -0.225); relaxed (-0.122, 0.177, -0.220); force (68.9, -81.3, 62.3); work (3.0)
C5: at (1.098, 0.334, 0.345); relaxed (1.233, 0.387, 0.458); force (155.3, 24.7, 71.5); work (15.2)
C6: at (1.453, 0.278, 1.819); relaxed (1.242, 0.227, 1.973); force (-263.4, -157.2, -9.4); work (31.1)
O7: at (1.228, -1.372, 2.272); relaxed (1.188, -1.120, 2.405); force (111.1, 74.4, -8.0); work (6.6)
C8: at (-0.618, -1.232, -0.109); relaxed (-0.636, -1.229, -0.082); force (-38.1, -57.4, 34.2); work (0.7)
C9: at (-2.041, -1.615, 0.160); relaxed (-2.070, -1.509, -0.044); force (-72.0, 125.8, -153.7); work (23.4)
O10: at (-1.286, -1.481, 1.179); relaxed (-1.286, -1.560, 1.153); force (69.3, -27.5, 97.9); work (-0.2)
H11: at (0.044, 2.371, -3.209); relaxed (0.219, 2.262, -3.049); force (11.5, -29.0, 67.1); work (8.0)
H12: at (-0.917, 0.106, -2.250); relaxed (-0.915, 0.160, -2.248); force (52.2, 22.5, 36.8); work (0.7)
H13: at (0.897, -0.025, -2.334); relaxed (0.823, 0.039, -2.178); force (-30.6, 11.2, 71.4); work (7.1)
H14: at (-0.777, 0.784, 0.340); relaxed (-0.854, 0.844, 0.246); force (-68.2, 52.3, 20.9); work (3.2)
H15: at (1.443, 1.408, 0.324); relaxed (1.569, 1.401, 0.228); force (-6.6, -14.0, -37.6); work (1.4)
H16: at (1.857, -0.379, -0.131); relaxed (1.965, -0.307, 0.035); force (-20.1, 30.1, 5.4); work (0.4)
H17: at (2.058, 0.695, 2.428); relaxed (2.179, 0.623, 2.360); force (134.4, 52.3, 65.4); work (4.0)
H18: at (0.484, 0.644, 2.440); relaxed (0.429, 0.812, 2.413); force (33.8, -8.9, -36.2); work (-1.2)
H19: at (0.340, -1.585, 2.259); relaxed (0.283, -1.430, 2.312); force (-66.0, 1.8, -3.3); work (1.9)
H20: at (0.051, -2.065, -0.390); relaxed (0.024, -2.015, -0.439); force (-4.1, 19.0, 5.5); work (0.4)
H21: at (-2.478, -2.380, -0.419); relaxed (-2.444, -2.467, -0.377); force (-5.6, -47.3, 16.6); work (2.3)
H22: at (-2.655, -0.618, -0.125); relaxed (-2.765, -0.680, -0.089); force (12.6, -47.5, 21.5); work (1.2)

Sum of the work: 163.3 kcal/mol. Energy above the relaxed shape: 174.8 kcal/mol